## Computed tautomers (gas phase, 298.15 K, from a machine-learned potential, ±1 kcal/mol)

tautomer A,tautomer B,ΔH (A to B) (kcal/mol),ΔG (A to B) (kcal/mol),B at equilibrium (%)
C=C(O)N=c1cc(OC2c3c(Cl)ncnc3COC2CN)cc[nH]1,CC(=O)Nc1cc(OC2c3c(Cl)ncnc3COC2CN)ccn1,-35.2,-35.7,>99
CC(O)=Nc1cc(OC2c3c(Cl)ncnc3COC2CN)ccn1,CC(=O)Nc1cc(OC2c3c(Cl)ncnc3COC2CN)ccn1,-9.1,-9.4,>99
CC(=O)N=c1cc(OC2c3c(Cl)ncnc3COC2CN)cc[nH]1,CC(=O)Nc1cc(OC2c3c(Cl)ncnc3COC2CN)ccn1,-10.1,-10.0,>99
C=C(O)Nc1cc(OC2c3c(Cl)ncnc3COC2CN)ccn1,CC(=O)Nc1cc(OC2c3c(Cl)ncnc3COC2CN)ccn1,-21.6,-22.2,>99